# Computed conformers (isolated molecules, atoms numbered as in the SMILES, hydrogens last, machine-learned potential, ±0.004 eV)

## FC(F)(F)[C@@H]1C[C@@H]2CCCN[C@H]2S1

conformer: shape | energy above the lowest (eV)
1: F1-C2-C5-C6 180°; C6 on C7 equatorial; S13 on C12 equatorial | 0.000
2: F1-C2-C5-C6 59° | 0.260
3: F1-C2-C5-C6 -63° | 0.281

## FC(F)(F)[C@@H]1C[C@H]2CCCN[C@@H]2S1

1: F1-C2-C5-C6 54°; C6 on C7 equatorial; S13 on C12 equatorial | 0.000
2: F1-C2-C5-C6 53°; C6 on C7 equatorial; S13 on C12 equatorial | 0.035
3: F1-C2-C5-C6 -66° | 0.273